Vibrations, computed (isolated molecules, harmonic)

**O=C(N[C@]1(/C=N\O)C[C@H](Br)O1)c1cc(F)nc(NCCO)n1, C11H13BrFN5O4**

Frequencies (harmonic, cm-1): 13, 23, 39, 45, 47, 66, 75, 98, 104, 128, 154, 167, 186, 204, 226, 233, 244, 255, 277, 315, 322, 357, 394, 409, 419, 445, 478, 518, 529, 557, 566, 572, 577, 588, 638, 648, 697, 710, 782, 789, 806, 848, 867, 875, 889, 904, 912, 920, 929, 975, 984, 1001, 1008, 1045, 1060, 1086, 1101, 1107, 1129, 1169, 1209, 1233, 1240, 1257, 1263, 1266, 1279, 1294, 1316, 1327, 1336, 1379, 1384, 1407, 1431, 1452, 1466, 1481, 1495, 1520, 1543, 1599, 1632, 1655, 1711, 1767, 3016, 3064, 3084, 3111, 3138, 3158, 3180, 3226, 3257, 3553, 3644, 3844, 3867
Zero-point energy: 162.4 kcal/mol
Entropy at 298.15 K (vibrations below 60 cm^-1 counted as 60): 644.5 J/(mol K)
Rotational constants (GHz): 0.258, 0.176, 0.118

**O=C(NC1(/C=N\O)CCCCCC1)OB(O)c1ccon1, C12H18BN3O5**

Frequencies (harmonic, cm-1): 21, 23, 46, 48, 71, 77, 96, 101, 113, 146, 169, 204, 208, 217, 259, 280, 298, 306, 324, 368, 383, 419, 434, 447, 474, 505, 530, 535, 588, 591, 621, 650, 714, 730, 763, 769, 790, 800, 802, 844, 853, 867, 885, 890, 890, 898, 915, 933, 939, 951, 963, 985, 1017, 1033, 1064, 1071, 1080, 1093, 1093, 1140, 1145, 1154, 1186, 1224, 1238, 1251, 1256, 1277, 1314, 1322, 1331, 1346, 1359, 1366, 1377, 1383, 1394, 1397, 1404, 1406, 1412, 1438, 1488, 1490, 1492, 1496, 1501, 1511, 1516, 1558, 1588, 1704, 1760, 3024, 3030, 3034, 3035, 3040, 3051, 3064, 3076, 3081, 3091, 3093, 3106, 3171, 3271, 3293, 3620, 3627, 3839
Zero-point energy: 198.6 kcal/mol
Entropy at 298.15 K (vibrations below 60 cm^-1 counted as 60): 610.4 J/(mol K)
Rotational constants (GHz): 0.555, 0.148, 0.141

**O=C(N[C@]1(CO)CCO1)[C@H]1CSC[C@H]2COCC[C@H]21, C13H21NO4S**

Frequencies (harmonic, cm-1): 22, 33, 62, 95, 100, 109, 135, 141, 159, 172, 207, 220, 263, 282, 296, 321, 337, 366, 380, 397, 415, 454, 462, 491, 517, 542, 590, 614, 642, 708, 746, 762, 786, 795, 806, 830, 851, 870, 882, 897, 910, 926, 964, 975, 977, 989, 1002, 1014, 1024, 1048, 1060, 1065, 1093, 1112, 1130, 1144, 1156, 1169, 1186, 1199, 1215, 1215, 1220, 1234, 1238, 1262, 1275, 1277, 1287, 1306, 1312, 1318, 1334, 1350, 1352, 1365, 1384, 1387, 1393, 1398, 1414, 1424, 1426, 1471, 1477, 1482, 1494, 1499, 1502, 1510, 1526, 1540, 1755, 2972, 2974, 2988, 3028, 3031, 3042, 3044, 3057, 3069, 3075, 3090, 3093, 3094, 3111, 3111, 3112, 3127, 3133, 3189, 3586, 3801
Zero-point energy: 214.8 kcal/mol
Entropy at 298.15 K (vibrations below 60 cm^-1 counted as 60): 566.4 J/(mol K)
Rotational constants (GHz): 0.566, 0.220, 0.189

**O=C(N[C@]1(CO)CCO1)[C@@H]1CSC[C@H]2COCC[C@@H]21, C13H21NO4S**

Frequencies (harmonic, cm-1): 2, 31, 38, 63, 76, 103, 124, 149, 159, 195, 214, 238, 254, 280, 316, 321, 338, 360, 380, 387, 427, 458, 480, 513, 520, 559, 601, 650, 680, 686, 719, 765, 773, 782, 790, 836, 852, 863, 867, 902, 927, 944, 973, 979, 998, 1004, 1016, 1024, 1046, 1069, 1088, 1092, 1107, 1117, 1131, 1139, 1166, 1168, 1181, 1187, 1211, 1220, 1230, 1237, 1253, 1274, 1276, 1283, 1299, 1303, 1324, 1325, 1336, 1342, 1347, 1353, 1371, 1387, 1391, 1399, 1412, 1426, 1464, 1472, 1477, 1484, 1495, 1500, 1508, 1511, 1537, 1563, 1696, 2958, 2969, 2978, 3009, 3027, 3039, 3041, 3045, 3055, 3062, 3092, 3094, 3097, 3099, 3103, 3106, 3115, 3115, 3170, 3482, 3638
Zero-point energy: 214.6 kcal/mol
Entropy at 298.15 K (vibrations below 60 cm^-1 counted as 60): 569.3 J/(mol K)
Rotational constants (GHz): 0.480, 0.254, 0.231